# Conformers (computed, gas phase, atoms numbered as in the SMILES, hydrogens last, ±0.1 kcal/mol)

## C=CCOc1nsc(OC(=O)c2cnsn2)n1

{"conformer": "1", "shape": "C1-C2-C3-O4 125°; C2-C3-O4-C5 177°; C3-O4-C5-N6 0°; S7-C8-O9-C10 -1°; C8-O9-C10-O11 -1°", "relative_energy_kcal_per_mol": 0.00}
{"conformer": "2", "shape": "C1-C2-C3-O4 122°; C2-C3-O4-C5 -77°; C3-O4-C5-N6 168°; S7-C8-O9-C10 0°; C8-O9-C10-O11 0°", "relative_energy_kcal_per_mol": 1.49}
{"conformer": "3", "shape": "C1-C2-C3-O4 127°; C2-C3-O4-C5 177°; C3-O4-C5-N6 -177°; S7-C8-O9-C10 1°; C8-O9-C10-O11 0°", "relative_energy_kcal_per_mol": 1.76}
{"conformer": "4", "shape": "C1-C2-C3-O4 1°; C2-C3-O4-C5 -179°; C3-O4-C5-N6 1°; S7-C8-O9-C10 113°; C8-O9-C10-O11 -7°", "relative_energy_kcal_per_mol": 3.60}
{"conformer": "5", "shape": "C1-C2-C3-O4 -116°; C2-C3-O4-C5 -78°; C3-O4-C5-N6 1°; S7-C8-O9-C10 112°; C8-O9-C10-O11 -8°", "relative_energy_kcal_per_mol": 3.93}

## C=C(CF)CO/C=C/N

{"conformer": "1", "shape": "C1-C2-C3-F4 120°; C1-C2-C5-O6 121°; C2-C5-O6-C7 177°; C5-O6-C7-C8 3°; C7-C8-N9-H18 9°", "relative_energy_kcal_per_mol": 0.00}
{"conformer": "2", "shape": "C1-C2-C3-F4 3°; C1-C2-C5-O6 126°; C2-C5-O6-C7 179°; C5-O6-C7-C8 -2°; C7-C8-N9-H18 -132°", "relative_energy_kcal_per_mol": 0.04}
{"conformer": "3", "shape": "C1-C2-C3-F4 119°; C1-C2-C5-O6 -7°; C2-C5-O6-C7 -84°; C5-O6-C7-C8 10°; C7-C8-N9-H18 13°", "relative_energy_kcal_per_mol": 0.69}
{"conformer": "4", "shape": "C1-C2-C3-F4 123°; C1-C2-C5-O6 124°; C2-C5-O6-C7 168°; C5-O6-C7-C8 130°; C7-C8-N9-H18 -139°", "relative_energy_kcal_per_mol": 0.76}
{"conformer": "5", "shape": "C1-C2-C3-F4 -1°; C1-C2-C5-O6 0°; C2-C5-O6-C7 179°; C5-O6-C7-C8 3°; C7-C8-N9-H18 132°", "relative_energy_kcal_per_mol": 1.35}

## C=C(CF)CO/C=C\N

{"conformer": "1", "shape": "C1-C2-C3-F4 124°; C1-C2-C5-O6 130°; C2-C5-O6-C7 -62°; C5-O6-C7-C8 140°; C7-C8-N9-H18 149°", "relative_energy_kcal_per_mol": 0.00}
{"conformer": "2", "shape": "C1-C2-C3-F4 -5°; C1-C2-C5-O6 -134°; C2-C5-O6-C7 63°; C5-O6-C7-C8 -144°; C7-C8-N9-H18 -23°", "relative_energy_kcal_per_mol": 0.28}
{"conformer": "3", "shape": "C1-C2-C3-F4 1°; C1-C2-C5-O6 127°; C2-C5-O6-C7 -67°; C5-O6-C7-C8 -162°; C7-C8-N9-H18 -146°", "relative_energy_kcal_per_mol": 0.88}
{"conformer": "4", "shape": "C1-C2-C3-F4 122°; C1-C2-C5-O6 122°; C2-C5-O6-C7 169°; C5-O6-C7-C8 146°; C7-C8-N9-H18 146°", "relative_energy_kcal_per_mol": 1.16}
{"conformer": "5", "shape": "C1-C2-C3-F4 7°; C1-C2-C5-O6 129°; C2-C5-O6-C7 176°; C5-O6-C7-C8 -164°; C7-C8-N9-H18 145°", "relative_energy_kcal_per_mol": 1.57}

## CO[C@@H]1CCCN([C@@H](C)c2ccc3ccccc3c2)CC1

{"conformer": "1", "shape": "C1-O2-C3-C4 -63°; C6-N7-C8-C9 -64°; N7-C8-C10-C11 55°", "relative_energy_kcal_per_mol": 0.00}
{"conformer": "2", "shape": "C1-O2-C3-C4 -63°; C6-N7-C8-C9 -63°; N7-C8-C10-C11 51°", "relative_energy_kcal_per_mol": 0.00}
{"conformer": "3", "shape": "C1-O2-C3-C4 -76°; C6-N7-C8-C9 71°; N7-C8-C10-C11 53°", "relative_energy_kcal_per_mol": 0.25}
{"conformer": "4", "shape": "C1-O2-C3-C4 -171°; C6-N7-C8-C9 54°; N7-C8-C10-C11 -50°", "relative_energy_kcal_per_mol": 0.39}
{"conformer": "5", "shape": "C1-O2-C3-C4 -172°; C6-N7-C8-C9 52°; N7-C8-C10-C11 141°", "relative_energy_kcal_per_mol": 0.60}

## CO[C@@H]1CCCN([C@H](C)c2ccc3ccccc3c2)CC1

{"conformer": "1", "shape": "C1-O2-C3-C4 -63°; C6-N7-C8-C9 -72°; N7-C8-C10-C11 -58°", "relative_energy_kcal_per_mol": 0.00}
{"conformer": "2", "shape": "C1-O2-C3-C4 -159°; C6-N7-C8-C9 -176°; N7-C8-C10-C11 -139°", "relative_energy_kcal_per_mol": 0.72}
{"conformer": "3", "shape": "C1-O2-C3-C4 -76°; C6-N7-C8-C9 -69°; N7-C8-C10-C11 -56°", "relative_energy_kcal_per_mol": 1.41}
{"conformer": "4", "shape": "C1-O2-C3-C4 -62°; C6-N7-C8-C9 175°; N7-C8-C10-C11 -126°", "relative_energy_kcal_per_mol": 1.41}
{"conformer": "5", "shape": "C1-O2-C3-C4 -160°; C6-N7-C8-C9 63°; N7-C8-C10-C11 81°", "relative_energy_kcal_per_mol": 1.76}

## Cc1c(Oc2nnn[nH]2)nnc(C#N)c1C[N+](=O)[O-]

{"conformer": "1", "shape": "C2-C3-O4-C5 179°; C3-O4-C5-N6 -179°; C12-C15-C16-N17 -113°; C15-C16-N17-O18 19°; hydrogen bond N9-H···N10 2.13 Å", "relative_energy_kcal_per_mol": 0.00}
{"conformer": "2", "shape": "C2-C3-O4-C5 180°; C3-O4-C5-N6 180°; C12-C15-C16-N17 101°; C15-C16-N17-O18 165°; hydrogen bond N9-H···N10 2.13 Å", "relative_energy_kcal_per_mol": 0.50}